Computed positions (Å) and forces (eV/Å, ±0.009), one bond to hydrogen stretched or pressed. Atoms in the order of the SMILES, hydrogens last

molecule,bond,relaxed length (Å),length (Å),"force on H, away from its neighbour (eV/Å)",energy above the relaxed shape (eV)
COC(Cc1ccco1)(OC)OC(C)=O,C4–H20,1.090,1.307,-3.972,0.532

## COC(Cc1ccco1)(OC)OC(C)=O

atom,x (Å),y (Å),z (Å),Fx (eV/Å),Fy (eV/Å),Fz (eV/Å)
C1,3.014,0.706,-1.014,0.043,0.023,-0.024
O2,2.021,0.984,-0.040,-0.040,-0.024,0.017
C3,0.750,0.512,-0.355,0.108,0.004,-0.269
C4,0.706,-0.992,-0.650,1.094,-0.447,-3.123
C5,-0.651,-1.579,-0.539,0.089,0.025,-0.283
C6,-1.260,-2.304,0.435,0.037,-0.034,0.059
C7,-2.587,-2.573,-0.031,-0.010,0.013,0.000
C8,-2.677,-1.993,-1.251,0.025,0.007,0.007
O9,-1.508,-1.383,-1.580,-0.026,0.007,0.019
O10,0.212,1.142,-1.459,-0.006,0.056,0.018
C11,0.111,2.560,-1.360,0.039,-0.019,0.029
O12,-0.055,0.888,0.756,-0.001,-0.045,-0.023
C13,0.142,0.308,1.964,0.010,-0.019,0.034
C14,-0.836,0.864,2.955,0.012,0.007,-0.009
O15,0.957,-0.543,2.194,-0.021,0.010,-0.020
H16,2.685,1.005,-2.011,-0.002,-0.008,0.015
H17,3.280,-0.351,-1.021,0.002,0.002,0.003
H18,3.885,1.289,-0.730,-0.010,0.003,0.006
H19,1.363,-1.493,0.053,0.097,-0.045,-0.128
H20,1.158,-1.155,-1.866,-1.381,0.482,3.693
H21,-0.810,-2.604,1.365,-0.007,0.000,-0.008
H22,-3.361,-3.126,0.471,0.005,-0.003,0.004
H23,-3.460,-1.929,-1.983,-0.005,-0.002,-0.002
H24,-0.643,2.844,-0.630,-0.013,0.007,0.004
H25,-0.183,2.901,-2.347,-0.009,0.008,-0.015
H26,1.068,3.002,-1.084,-0.022,-0.007,-0.009
H27,-0.601,0.486,3.943,0.001,0.003,0.003
H28,-0.807,1.951,2.943,0.000,-0.008,0.003
H29,-1.839,0.553,2.667,-0.006,0.002,-0.004